# Bonds broken and formed, computed (gas phase, 298.15 K, bond dissociation enthalpies in kJ/mol, ±2 kJ/mol)

CC1CCSC1 + C → CC1CCSC1C + [H][H]; broken C-H in CC1CCSC1 381.9, C-H in C 438.0; formed C-C in CC1CCSC1C 341.6, H-H in [H][H] 435.4; ΔH 819.9 - 777.0 = 42.9 kJ/mol

COCCc1cccc(N)c1 + BrBr → NBr + COCCc1cccc(Br)c1; broken N-C in COCCc1cccc(N)c1 435.2, Br-Br in BrBr 192.5; formed N-Br in NBr 217.8, C-Br in COCCc1cccc(Br)c1 343.9; ΔH 627.7 - 561.7 = 66.0 kJ/mol

COC(=O)c1ccc2c(C(=O)O)c[nH]c2c1 + [H][H] → O=Cc1ccc2c(C(=O)O)c[nH]c2c1 + CO; broken C-O in COC(=O)c1ccc2c(C(=O)O)c[nH]c2c1 420.0, H-H in [H][H] 435.4; formed C-H in O=Cc1ccc2c(C(=O)O)c[nH]c2c1 381.2, O-H in CO 438.1; ΔH 855.4 - 819.3 = 36.1 kJ/mol